Heats of reaction (computed, isolated molecules, 298.15 K, ±0.7 kcal/mol)

{"reaction": "COCC=COCCC(C)=O + hydrogen bromide, Br = COCCC(Br)OCCC(C)=O", "type": "addition of hydrogen bromide to the C=C bond", "delta_h_kcal_per_mol": -19.4, "delta_g_kcal_per_mol": -9.1}
{"reaction": "C#Cc1ccc(CN)c(C(=O)OC)c1 + chlorine, ClCl = C#Cc1ccc(CN)c(C(=O)OC)c1Cl + hydrogen chloride, Cl", "type": "chlorination of the aromatic ring", "delta_h_kcal_per_mol": -24.8, "delta_g_kcal_per_mol": -24.6}
{"reaction": "CC(=O)OCOc1cccc(CN)c1 + chlorine, ClCl = CC(=O)OCOc1cccc(CN)c1Cl + hydrogen chloride, Cl", "type": "chlorination of the aromatic ring", "delta_h_kcal_per_mol": -27.5, "delta_g_kcal_per_mol": -26.3}
{"reaction": "COC(=O)NC(=O)NF + water, O = methanol, CO + O=C(O)NC(=O)NF", "type": "hydrolysis of the C(=O)-O bond", "delta_h_kcal_per_mol": 3.7, "delta_g_kcal_per_mol": 2.9}
{"reaction": "N=Cc1cccs1 + nitric acid, O[N+](=O)[O-] = N=Cc1cc([N+](=O)[O-])cs1 + water, O", "type": "nitration of the aromatic ring with nitric acid", "delta_h_kcal_per_mol": -28.6, "delta_g_kcal_per_mol": -27.4}
{"reaction": "CCCS(=O)(=O)NCC(F)(F)F + chlorine, ClCl = CCC(Cl)S(=O)(=O)NCC(F)(F)F + hydrogen chloride, Cl", "type": "chlorination of a saturated carbon", "delta_h_kcal_per_mol": -25.7, "delta_g_kcal_per_mol": -24.4}
{"reaction": "CS(=O)(=O)C1CC(C(N)=O)CCC1=O + chlorine, ClCl = CS(=O)(=O)C1C(=O)CCC(C(N)=O)C1Cl + hydrogen chloride, Cl", "type": "chlorination of a saturated carbon", "delta_h_kcal_per_mol": -25.3, "delta_g_kcal_per_mol": -24.3}
{"reaction": "CC1COC([N+](=O)[O-])C1 + chlorine, ClCl = CC1COC(Cl)([N+](=O)[O-])C1 + hydrogen chloride, Cl", "type": "chlorination of a saturated carbon", "delta_h_kcal_per_mol": -25.6, "delta_g_kcal_per_mol": -25.0}
{"reaction": "CN(C)c1cccc(NCS)c1 + nitric acid, O[N+](=O)[O-] = CN(C)c1cccc(NCS)c1[N+](=O)[O-] + water, O", "type": "nitration of the aromatic ring with nitric acid", "delta_h_kcal_per_mol": -24.8, "delta_g_kcal_per_mol": -22.7}
{"reaction": "CSC1CC(=O)N1 + chlorine, ClCl = O=C1CC(SCCl)N1 + hydrogen chloride, Cl", "type": "chlorination of a saturated carbon", "delta_h_kcal_per_mol": -27.0, "delta_g_kcal_per_mol": -26.3}
{"reaction": "CSC(CCC(=O)O)=NO + methane, C = propionic acid, CCC(=O)O + CSC(C)=NO", "type": "exchange of groups with methane", "delta_h_kcal_per_mol": 2.0, "delta_g_kcal_per_mol": -0.8}
{"reaction": "CC1CC(S(C)(=O)=O)C(=O)O1 + chlorine, ClCl = CC1CC(Cl)(S(C)(=O)=O)C(=O)O1 + hydrogen chloride, Cl", "type": "chlorination of a saturated carbon", "delta_h_kcal_per_mol": -24.5, "delta_g_kcal_per_mol": -23.6}